# Bonds broken and formed, calculated (gas phase, 298.15 K, bond dissociation enthalpies in kcal/mol, from a machine-learned potential, ±0.5 kcal/mol)

C#CC1CCCC(SC)O1 + methane, C → ethane, CC + C#CC1CCCC(S)O1; broken C-S in C#CC1CCCC(SC)O1 74.9, C-H in methane, C 104.7; formed C-C in ethane, CC 90.0, S-H in C#CC1CCCC(S)O1 87.6; ΔH 179.6 - 177.6 = 2.0 kcal/mol

C=CC1CCCC(C(=O)O)O1 + methane, C → C=CC1CCCC(C)O1 + formic acid, O=CO; broken C-C in C=CC1CCCC(C(=O)O)O1 88.8, C-H in methane, C 104.7; formed C-C in C=CC1CCCC(C)O1 89.0, C-H in formic acid, O=CO 98.4; ΔH 193.5 - 187.4 = 6.1 kcal/mol